Calculated geometry (gas phase, Å, at the energy minimum):

O=C(c1nnc[nH]1)[C@]12CCCCC[C@@H]1CCCCN2/C=N\O, C15H23N5O2:

45
O=C(c1nnc[nH]1)[C@]12CCCCC[C@@H]1CCCCN2/C=N\O C15H23N5O2
C 3.1067 -0.1023 -0.4858
H 3.0491 0.8072 1.4422
C -1.2886 -0.8003 0.7134
C 2.3699 0.6961 0.5958
N -2.0599 0.7977 -2.0909
C 1.1110 -0.0085 1.1345
O -0.2452 2.4173 0.5471
C 2.5931 0.0794 -1.9167
O -0.2154 -1.6283 -3.4737
N -2.6694 2.5615 -0.9352
H -2.0322 0.9198 1.7957
H 0.3453 -1.6449 3.0443
H -3.0857 -0.4563 1.8292
H -1.9347 -1.5183 3.5658
H 3.1146 0.9074 -2.4021
C 1.1074 0.3917 -2.0037
H -1.5150 0.0030 -2.3986
H 1.3773 -1.0733 1.1873
H 0.2905 -0.5920 4.4280
H -0.9313 -1.7927 0.9965
H -1.9806 -0.9467 -0.1164
C 0.8016 0.3979 2.5874
H 0.3073 1.3682 2.6241
H 2.8153 -0.8133 -2.5043
C 0.0166 -0.6550 3.3739
H 4.1649 0.1606 -0.4664
N 0.2452 -0.4677 -1.1745
C -1.7725 1.6033 -1.0264
H -0.3431 -2.2449 -4.1980
C -0.0966 0.0300 0.1753
C 0.3534 -1.8372 -1.3381
C -2.0366 -0.1666 1.8927
H 1.7673 0.5293 3.0783
H -3.6541 0.9449 -3.5169
H -1.8715 0.1735 3.9948
C -0.6457 1.4509 -0.0565
H 0.9377 1.4153 -1.6738
C -1.5059 -0.5578 3.2721
C -3.1717 1.3368 -2.6395
N 0.1836 -2.4935 -2.4262
H 3.0595 -1.1602 -0.2143
H 0.5774 -2.4627 -0.4826
N -3.5633 2.3890 -1.9605
H 2.1426 1.7100 0.2626
H 0.7814 0.3315 -3.0399

Rotational constants (GHz): 0.340, 0.305, 0.221

O=C(c1nnc[nH]1)N1C[C@H]2CC[C@H]21, C8H10N4O:

23
O=C(c1nnc[nH]1)N1C[C@H]2CC[C@H]21 C8H10N4O
C 0.8643 0.4489 2.2370
N -1.4639 0.6364 -1.5394
H -1.4605 -2.3062 -2.6616
C 2.0184 1.1808 1.5112
N -0.0484 -0.6206 0.6879
O -0.2128 -2.5536 -0.4820
C 1.0433 1.6283 0.3871
H 0.6488 0.7218 3.2636
C -0.4239 -1.3490 -0.3651
H 1.6551 -1.5600 1.6010
H 0.1454 -1.6439 2.5419
C -1.1508 -0.6326 -1.4382
C 0.7323 -1.0379 1.8521
H -2.6597 -0.6018 -4.2428
H 0.8238 2.6932 0.4197
H 2.4502 2.0031 2.0753
H 2.8226 0.5193 1.1927
H -1.0733 1.2285 1.1092
N -1.5898 -1.3183 -2.5223
N -2.1359 0.7938 -2.7330
C -0.0773 0.8055 1.0375
H 1.2879 1.3519 -0.6348
C -2.1959 -0.3877 -3.2971

Rotational constants (GHz): 1.745, 0.578, 0.465

O=C(c1nncc2ccccc12)[C@H]1CCCC[C@@H]1S, C15H16N2OS:

35
O=C(c1nncc2ccccc12)[C@H]1CCCC[C@@H]1S C15H16N2OS
C 1.7888 -1.8212 -1.2371
C -1.9554 -0.2195 2.4472
C -3.8747 1.0160 3.2758
C 1.9249 0.5654 -0.4281
C -3.1621 2.0614 -0.2155
C 3.8646 -0.4541 -1.6448
H 1.3446 1.4761 -0.2735
C 2.9516 -1.5480 -2.1872
C -4.0022 1.6742 2.0789
H 2.3141 0.2524 0.5462
C 1.0029 -0.5412 -0.9752
N -1.3383 0.9538 -1.0485
C -1.2175 0.2677 0.0660
H -4.7814 2.4081 1.9233
H 2.1728 -2.2135 -0.2948
H 0.5584 -0.1863 -1.9056
H 4.6776 -0.2684 -2.3480
H 4.3216 -0.7971 -0.7120
C -2.8431 0.0722 3.4560
C -2.0729 0.4445 1.2030
H 3.5084 -2.4714 -2.3482
C -3.0964 1.3966 1.0341
H 2.6891 1.2132 -2.3245
C 3.0839 0.8264 -1.3811
H -4.5606 1.2202 4.0854
C -0.1028 -0.7513 0.0320
H 3.7379 1.5952 -0.9678
H 0.0414 -3.4053 -0.9123
S 0.7682 -3.1251 -1.9985
H 2.5507 -1.2403 -3.1581
N -2.3307 1.8694 -1.2060
O -0.0943 -1.6787 0.8178
H -2.7498 -0.4341 4.4063
H -3.9387 2.7956 -0.3950
H -1.1803 -0.9527 2.5895

Rotational constants (GHz): 0.703, 0.194, 0.182

O=C(c1nncnc1NO)N1COCC[C@H]2[C@H]1N2/C=N\O, C10H13N7O4:

34
O=C(c1nncnc1NO)N1COCC[C@H]2[C@H]1N2/C=N\O C10H13N7O4
H 0.1355 -0.8661 -1.6143
H 2.1306 -2.4630 -1.7572
O -2.8674 3.7299 2.8856
N 0.4277 -1.4106 0.4317
H 2.1966 -0.4498 -2.9486
O 2.7676 0.8092 -1.4130
C -0.4167 1.7750 -0.0463
C -1.6409 1.1697 0.5591
H 3.9065 -0.4621 -2.5005
C -0.2579 -2.5985 0.1863
C 1.5422 1.4822 -1.4974
C -3.8249 0.1514 1.5473
H 2.2686 -0.4536 0.5600
C -2.3808 1.8803 1.5548
C 0.5015 -0.4779 -0.6677
N 0.1793 -3.7815 0.3867
H -3.5771 3.0752 3.0168
O 1.5181 -3.7573 0.8285
N -3.4897 1.3372 2.0596
H 3.5379 -2.0771 -0.7661
H 1.1602 1.4221 -2.5230
H 1.6934 -4.6908 0.9616
C 1.7354 -1.0838 -0.1352
N -2.0824 0.0268 0.0964
C 2.6215 -1.6734 -1.1893
N 0.4920 0.9461 -0.5975
O -0.2795 2.9983 -0.0249
H -1.3866 3.6526 1.4904
H -1.2886 -2.5041 -0.1276
N -2.0011 3.0624 2.0336
H -4.7153 -0.3153 1.9450
C 2.8933 -0.4460 -2.1066
H 1.7070 2.5168 -1.2198
N -3.2060 -0.5245 0.5916

Rotational constants (GHz): 0.497, 0.225, 0.168